A distorted molecule, computed positions (Å) and forces (eV/Å, ±0.009). Atoms in the order of the SMILES, hydrogens last

C[Si](C)(C)[C@@H](O)/C=C\C(=O)O:

Energy above the relaxed shape: 0.25 eV

Positions:
C1 2.64 -0.56 0.65
Si2 1.17 0.32 -0.02
C3 1.41 2.15 0.16
C4 0.80 -0.16 -1.78
C5 -0.30 -0.21 1.14
O6 0.11 0.26 2.44
C7 -1.62 0.42 0.76
C8 -2.51 0.00 -0.12
C9 -2.48 -1.36 -0.73
O10 -1.56 -2.10 -0.68
O11 -3.60 -1.59 -1.40
H12 2.52 -1.68 0.55
H13 3.55 -0.30 0.08
H14 2.83 -0.36 1.68
H15 2.27 2.49 -0.39
H16 0.58 2.69 -0.29
H17 1.54 2.44 1.19
H18 1.62 0.10 -2.41
H19 0.61 -1.26 -1.86
H20 -0.08 0.33 -2.16
H21 -0.38 -1.29 1.10
H22 -0.51 -0.11 3.07
H23 -1.70 1.47 1.16
H24 -3.38 0.61 -0.33
H25 -3.54 -2.44 -1.79

Forces:
C1 0.44 -1.63 -0.71
Si2 -0.71 -0.17 0.41
C3 -0.26 0.02 -0.57
C4 -0.37 -1.04 0.36
C5 -0.06 0.77 -0.12
O6 -0.02 -0.16 -0.48
C7 1.80 1.50 0.69
C8 -1.28 -0.59 -0.38
C9 -0.20 2.23 0.38
O10 1.20 -1.54 0.03
O11 -1.03 0.85 0.07
H12 0.11 1.22 0.07
H13 -0.23 -0.06 0.15
H14 -0.01 0.21 0.47
H15 0.45 -0.02 -0.15
H16 -0.22 0.08 0.20
H17 -0.08 0.13 0.43
H18 0.58 0.13 -0.46
H19 0.22 0.72 0.11
H20 -0.34 0.25 -0.07
H21 0.07 -0.32 0.11
H22 -0.15 -0.08 0.39
H23 -0.16 -1.11 -0.31
H24 0.10 -0.10 -0.07
H25 0.15 -1.27 -0.56